Conformers, computed (gas phase, atoms numbered as in the SMILES, hydrogens last, machine-learned potential, ±0.004 eV)

C#C[C@H]1C[C@H]2CNC[C@@H](CO)[C@]2(N[C@H]2OCCCS2)C[C@H]1Cl:

| conformer | shape | relative energy (eV) |
| --- | --- | --- |
| 1 | C8-C9-C10-O11 24°; C9-C10-O11-H36 66°; C9-C12-N13-C14 -68°; C12-N13-C14-O15 97°; hydrogen bond O11-H···O15 1.78 Å | 0.000 |
| 2 | C8-C9-C10-O11 -180°; C9-C10-O11-H36 -71°; C9-C12-N13-C14 73°; C12-N13-C14-O15 83°; hydrogen bond O11-H···N13 2.15 Å | 0.099 |
| 3 | C8-C9-C10-O11 -178°; C9-C10-O11-H36 -72°; C9-C12-N13-C14 74°; C12-N13-C14-O15 91°; hydrogen bond O11-H···N13 2.16 Å | 0.182 |
| 4 | C8-C9-C10-O11 168°; C9-C10-O11-H36 -64°; C9-C12-N13-C14 168°; C12-N13-C14-O15 73°; hydrogen bond O11-H···N13 2.10 Å; hydrogen bond N13-H···N7 2.22 Å | 0.246 |
| 5 | C8-C9-C10-O11 -61°; C9-C10-O11-H36 -65°; C9-C12-N13-C14 -95°; C12-N13-C14-O15 74°; hydrogen bond N13-H···N7 2.13 Å | 0.261 |

NN[C@H]1CCCCC[C@H]1C(F)F:

| conformer | shape | relative energy (eV) |
| --- | --- | --- |
| 1 | H13-N1-N2-C3 155°; N1-N2-C3-C4 160°; C8-C9-C10-F11 58° | 0.000 |
| 2 | H13-N1-N2-C3 -159°; N1-N2-C3-C4 70°; C8-C9-C10-F11 -174° | 0.003 |
| 3 | H13-N1-N2-C3 87°; N1-N2-C3-C4 164°; C8-C9-C10-F11 -148° | 0.009 |
| 4 | H13-N1-N2-C3 158°; N1-N2-C3-C4 163°; C8-C9-C10-F11 66° | 0.019 |
| 5 | H13-N1-N2-C3 30°; N1-N2-C3-C4 65°; C8-C9-C10-F11 -62° | 0.057 |

NN[C@H]1CCCCC[C@@H]1C(F)F:

| conformer | shape | relative energy (eV) |
| --- | --- | --- |
| 1 | H13-N1-N2-C3 -156°; N1-N2-C3-C4 -55°; C8-C9-C10-F11 61° | 0.000 |
| 2 | H13-N1-N2-C3 32°; N1-N2-C3-C4 75°; C8-C9-C10-F11 180° | 0.030 |
| 3 | H13-N1-N2-C3 146°; N1-N2-C3-C4 -70°; C8-C9-C10-F11 167° | 0.070 |
| 4 | H13-N1-N2-C3 -32°; N1-N2-C3-C4 141°; C8-C9-C10-F11 -52° | 0.082 |
| 5 | H13-N1-N2-C3 -88°; N1-N2-C3-C4 72°; C8-C9-C10-F11 58° | 0.095 |

CS(=O)(=O)COC(=O)[C@H](N)c1ccccc1:

| conformer | shape | relative energy (eV) |
| --- | --- | --- |
| 1 | C1-S2-C5-O6 68°; S2-C5-O6-C7 -98°; C5-O6-C7-O8 -5°; O6-C7-C9-N10 40°; C7-C9-N10-H23 -177° | 0.000 |
| 2 | C1-S2-C5-O6 -61°; S2-C5-O6-C7 105°; C5-O6-C7-O8 9°; O6-C7-C9-N10 -166°; C7-C9-N10-H23 40° | 0.002 |
| 3 | C1-S2-C5-O6 66°; S2-C5-O6-C7 -98°; C5-O6-C7-O8 -8°; O6-C7-C9-N10 39°; C7-C9-N10-H23 62° | 0.029 |
| 4 | C1-S2-C5-O6 65°; S2-C5-O6-C7 -98°; C5-O6-C7-O8 3°; O6-C7-C9-N10 -151°; C7-C9-N10-H23 -46° | 0.033 |
| 5 | C1-S2-C5-O6 106°; S2-C5-O6-C7 -76°; C5-O6-C7-O8 -4°; O6-C7-C9-N10 169°; C7-C9-N10-H23 41° | 0.056 |